Isomers, computed (gas phase, 298.15 K, ±2 kJ/mol)

**C6H7N3O**

| isomer | enthalpy above the lowest of these (kJ/mol) |
| --- | --- |
| NC(=O)c1ncccc1N | 8.4 |
| CN(C)c1cc(C#N)no1 | 309.4 |
| CN(CC#N)C(=O)CC#N | 161.2 |
| C=Cc1cc(C(N)=O)[nH]n1 | 128.3 |
| N#CCC[C@](N)(C#N)C=O | 195.2 |
| CC(=O)c1ncnc(C)n1 | 108.3 |
| CC(=O)c1cnc(N)nc1 | 60.0 |
| NC(=O)c1cnccc1N | 17.8 |
| NCc1nccc(C=O)n1 | 146.6 |
| Cc1cnc(C(N)=O)nc1 | 56.5 |
| NC(=O)c1cccc(N)n1 | 0.0 |
| CC(=O)c1ncc(N)cn1 | 119.4 |

**C15H17N**

| isomer | enthalpy above the lowest of these (kJ/mol) |
| --- | --- |
| CC(C)c1ccc(Cc2ccccc2)nc1 | 17.3 |
| CC(C)c1ccnc(Cc2ccccc2)c1 | 13.4 |
| CC(C)c1ccc(Cc2ccccc2)cn1 | 15.8 |
| CC(C)c1cc(Cc2ccccc2)ccn1 | 13.2 |
| CC(C)(C)c1cc(-c2ccccc2)ccn1 | 0.0 |
| CC(C)(C)c1ccnc(-c2ccccc2)c1 | 3.4 |